# Bond strengths (calculated, isolated molecules, 298.15 K, ±0.5 kcal/mol)

## Clc1ccc2c(c1)CC2

{"bond": "C-Cl", "radicals_formed": "[Cl] (chlorine atom) + [c]1ccc2c(c1)CC2", "bond_dissociation_enthalpy_kcal_per_mol": 96.5}
{"bond": "C-H", "radicals_formed": "Clc1[c]cc2c(c1)CC2 + [H] (hydrogen atom)", "bond_dissociation_enthalpy_kcal_per_mol": 114.0}
{"bond": "C-H", "radicals_formed": "Clc1c[c]c2c(c1)CC2 + [H] (hydrogen atom)", "bond_dissociation_enthalpy_kcal_per_mol": 112.7}
{"bond": "C-H", "radicals_formed": "Clc1[c]c2c(cc1)CC2 + [H] (hydrogen atom)", "bond_dissociation_enthalpy_kcal_per_mol": 114.1}
{"bond": "C-H", "radicals_formed": "Clc1ccc2c(c1)[CH]C2 + [H] (hydrogen atom)", "bond_dissociation_enthalpy_kcal_per_mol": 92.8}
{"bond": "C-H", "radicals_formed": "Clc1ccc2c(c1)C[CH]2 + [H] (hydrogen atom)", "bond_dissociation_enthalpy_kcal_per_mol": 92.6}

## COCCSCC(F)(F)F

{"bond": "C-O", "radicals_formed": "[CH3] (methyl radical) + [O]CCSCC(F)(F)F", "bond_dissociation_enthalpy_kcal_per_mol": 84.7}
{"bond": "C-O", "radicals_formed": "C[O] (methoxy radical) + [CH2]CSCC(F)(F)F", "bond_dissociation_enthalpy_kcal_per_mol": 85.5}
{"bond": "C-C", "radicals_formed": "[CH2]OC + [CH2]SCC(F)(F)F", "bond_dissociation_enthalpy_kcal_per_mol": 81.3}
{"bond": "C-S", "radicals_formed": "[CH2]COC + FC(F)(F)C[S]", "bond_dissociation_enthalpy_kcal_per_mol": 76.2}
{"bond": "C-S", "radicals_formed": "COCC[S] + [CH2]C(F)(F)F", "bond_dissociation_enthalpy_kcal_per_mol": 75.4}
{"bond": "C-C", "radicals_formed": "[CH2]SCCOC + F[C](F)F", "bond_dissociation_enthalpy_kcal_per_mol": 92.4}
{"bond": "C-F", "radicals_formed": "COCCSC[C](F)F + [F] (fluorine atom)", "bond_dissociation_enthalpy_kcal_per_mol": 127.4}
{"bond": "C-H", "radicals_formed": "[CH2]OCCSCC(F)(F)F + [H] (hydrogen atom)", "bond_dissociation_enthalpy_kcal_per_mol": 96.9}
{"bond": "C-H", "radicals_formed": "CO[CH]CSCC(F)(F)F + [H] (hydrogen atom)", "bond_dissociation_enthalpy_kcal_per_mol": 93.6}
{"bond": "C-H", "radicals_formed": "COC[CH]SCC(F)(F)F + [H] (hydrogen atom)", "bond_dissociation_enthalpy_kcal_per_mol": 95.4}
{"bond": "C-H", "radicals_formed": "COCCS[CH]C(F)(F)F + [H] (hydrogen atom)", "bond_dissociation_enthalpy_kcal_per_mol": 95.2}

## COP(OC)OCNC(C)=O

{"bond": "C-O", "radicals_formed": "[CH3] (methyl radical) + COP([O])OCNC(C)=O", "bond_dissociation_enthalpy_kcal_per_mol": 59.7}
{"bond": "O-P", "radicals_formed": "C[O] (methoxy radical) + CO[P]OCNC(C)=O", "bond_dissociation_enthalpy_kcal_per_mol": 96.3}
{"bond": "O-P", "radicals_formed": "CO[P]OC + CC(=O)NC[O]", "bond_dissociation_enthalpy_kcal_per_mol": 96.4}
{"bond": "C-O", "radicals_formed": "COP([O])OC + [CH2]NC(C)=O", "bond_dissociation_enthalpy_kcal_per_mol": 56.0}
{"bond": "C-N", "radicals_formed": "[CH2]OP(OC)OC + CC([NH])=O", "bond_dissociation_enthalpy_kcal_per_mol": 97.7}
{"bond": "C-N", "radicals_formed": "COP(OC)OC[NH] + C[C]=O (acetyl radical)", "bond_dissociation_enthalpy_kcal_per_mol": 97.1}
{"bond": "C-C", "radicals_formed": "COP(OC)OCN[C]=O + [CH3] (methyl radical)", "bond_dissociation_enthalpy_kcal_per_mol": 89.2}
{"bond": "C-H", "radicals_formed": "[CH2]OP(OC)OCNC(C)=O + [H] (hydrogen atom)", "bond_dissociation_enthalpy_kcal_per_mol": 98.3}
{"bond": "C-H", "radicals_formed": "COP(OC)O[CH]NC(C)=O + [H] (hydrogen atom)", "bond_dissociation_enthalpy_kcal_per_mol": 96.3}
{"bond": "N-H", "radicals_formed": "COP(OC)OC[N]C(C)=O + [H] (hydrogen atom)", "bond_dissociation_enthalpy_kcal_per_mol": 108.8}
{"bond": "C-H", "radicals_formed": "[CH2]C(=O)NCOP(OC)OC + [H] (hydrogen atom)", "bond_dissociation_enthalpy_kcal_per_mol": 98.7}

## CP(C)c1ccc([N+](=O)[O-])cc1

{"bond": "C-P", "radicals_formed": "[CH3] (methyl radical) + C[P]c1ccc([N+](=O)[O-])cc1", "bond_dissociation_enthalpy_kcal_per_mol": 70.2}
{"bond": "C-P", "radicals_formed": "C[P]C + O=[N+]([O-])c1cc[c]cc1", "bond_dissociation_enthalpy_kcal_per_mol": 85.7}
{"bond": "C-H", "radicals_formed": "[CH2]P(C)c1ccc([N+](=O)[O-])cc1 + [H] (hydrogen atom)", "bond_dissociation_enthalpy_kcal_per_mol": 97.4}
{"bond": "C-H", "radicals_formed": "CP(C)c1[c]cc([N+](=O)[O-])cc1 + [H] (hydrogen atom)", "bond_dissociation_enthalpy_kcal_per_mol": 112.1}
{"bond": "C-H", "radicals_formed": "CP(C)c1c[c]c([N+](=O)[O-])cc1 + [H] (hydrogen atom)", "bond_dissociation_enthalpy_kcal_per_mol": 115.1}
{"bond": "C-N", "radicals_formed": "CP(C)c1cc[c]cc1 + O=[N+][O-]", "bond_dissociation_enthalpy_kcal_per_mol": 73.6}

## CC(=O)NCC(=O)NCCN

{"bond": "C-C", "radicals_formed": "[CH3] (methyl radical) + NCCNC(=O)CN[C]=O", "bond_dissociation_enthalpy_kcal_per_mol": 89.9}
{"bond": "C-N", "radicals_formed": "C[C]=O (acetyl radical) + [NH]CC(=O)NCCN", "bond_dissociation_enthalpy_kcal_per_mol": 95.7}
{"bond": "C-N", "radicals_formed": "CC([NH])=O + [CH2]C(=O)NCCN", "bond_dissociation_enthalpy_kcal_per_mol": 93.2}
{"bond": "C-C", "radicals_formed": "[CH2]NC(C)=O + NCCN[C]=O", "bond_dissociation_enthalpy_kcal_per_mol": 82.1}
{"bond": "C-N", "radicals_formed": "CC(=O)NC[C]=O + [NH]CCN", "bond_dissociation_enthalpy_kcal_per_mol": 99.5}
{"bond": "C-N", "radicals_formed": "CC(=O)NCC([NH])=O + [CH2]CN", "bond_dissociation_enthalpy_kcal_per_mol": 99.0}
{"bond": "C-C", "radicals_formed": "[CH2]NC(=O)CNC(C)=O + [CH2]N", "bond_dissociation_enthalpy_kcal_per_mol": 76.2}
{"bond": "C-N", "radicals_formed": "[CH2]CNC(=O)CNC(C)=O + [NH2] (amino radical)", "bond_dissociation_enthalpy_kcal_per_mol": 87.2}
{"bond": "C-H", "radicals_formed": "[CH2]C(=O)NCC(=O)NCCN + [H] (hydrogen atom)", "bond_dissociation_enthalpy_kcal_per_mol": 98.1}
{"bond": "N-H", "radicals_formed": "CC(=O)[N]CC(=O)NCCN + [H] (hydrogen atom)", "bond_dissociation_enthalpy_kcal_per_mol": 107.6}
{"bond": "C-H", "radicals_formed": "CC(=O)N[CH]C(=O)NCCN + [H] (hydrogen atom)", "bond_dissociation_enthalpy_kcal_per_mol": 84.2}
{"bond": "N-H", "radicals_formed": "CC(=O)NCC(=O)[N]CCN + [H] (hydrogen atom)", "bond_dissociation_enthalpy_kcal_per_mol": 107.6}
{"bond": "C-H", "radicals_formed": "CC(=O)NCC(=O)N[CH]CN + [H] (hydrogen atom)", "bond_dissociation_enthalpy_kcal_per_mol": 92.0}
{"bond": "C-H", "radicals_formed": "CC(=O)NCC(=O)NC[CH]N + [H] (hydrogen atom)", "bond_dissociation_enthalpy_kcal_per_mol": 90.8}
{"bond": "N-H", "radicals_formed": "CC(=O)NCC(=O)NCC[NH] + [H] (hydrogen atom)", "bond_dissociation_enthalpy_kcal_per_mol": 99.7}

## C=Cc1cccc(-c2ccncc2)c1

{"bond": "C-C", "radicals_formed": "[CH]=C (vinyl radical) + [c]1cccc(-c2ccncc2)c1", "bond_dissociation_enthalpy_kcal_per_mol": 116.0}
{"bond": "C-C", "radicals_formed": "C=Cc1c[c]ccc1 + [c]1ccncc1", "bond_dissociation_enthalpy_kcal_per_mol": 117.6}
{"bond": "C-H", "radicals_formed": "[CH]=Cc1cccc(-c2ccncc2)c1 + [H] (hydrogen atom)", "bond_dissociation_enthalpy_kcal_per_mol": 112.0}
{"bond": "C-H", "radicals_formed": "C=[C]c1cccc(-c2ccncc2)c1 + [H] (hydrogen atom)", "bond_dissociation_enthalpy_kcal_per_mol": 103.3}
{"bond": "C-H", "radicals_formed": "C=Cc1[c]ccc(-c2ccncc2)c1 + [H] (hydrogen atom)", "bond_dissociation_enthalpy_kcal_per_mol": 112.5}
{"bond": "C-H", "radicals_formed": "C=Cc1c[c]cc(-c2ccncc2)c1 + [H] (hydrogen atom)", "bond_dissociation_enthalpy_kcal_per_mol": 112.7}
{"bond": "C-H", "radicals_formed": "C=Cc1cc[c]c(-c2ccncc2)c1 + [H] (hydrogen atom)", "bond_dissociation_enthalpy_kcal_per_mol": 113.0}
{"bond": "C-H", "radicals_formed": "C=Cc1cccc(-c2[c]cncc2)c1 + [H] (hydrogen atom)", "bond_dissociation_enthalpy_kcal_per_mol": 113.0}
{"bond": "C-H", "radicals_formed": "C=Cc1cccc(-c2c[c]ncc2)c1 + [H] (hydrogen atom)", "bond_dissociation_enthalpy_kcal_per_mol": 107.3}
{"bond": "C-H", "radicals_formed": "C=Cc1[c]c(-c2ccncc2)ccc1 + [H] (hydrogen atom)", "bond_dissociation_enthalpy_kcal_per_mol": 112.1}

## Cc1ccc(C(C)N)cc1

{"bond": "C-C", "radicals_formed": "[CH3] (methyl radical) + CC(N)c1cc[c]cc1", "bond_dissociation_enthalpy_kcal_per_mol": 103.1}
{"bond": "C-C", "radicals_formed": "Cc1cc[c]cc1 + C[CH]N", "bond_dissociation_enthalpy_kcal_per_mol": 95.9}
{"bond": "C-C", "radicals_formed": "Cc1ccc([CH]N)cc1 + [CH3] (methyl radical)", "bond_dissociation_enthalpy_kcal_per_mol": 71.7}
{"bond": "C-N", "radicals_formed": "C[CH]c1ccc(C)cc1 + [NH2] (amino radical)", "bond_dissociation_enthalpy_kcal_per_mol": 74.2}
{"bond": "C-H", "radicals_formed": "[CH2]c1ccc(C(C)N)cc1 + [H] (hydrogen atom)", "bond_dissociation_enthalpy_kcal_per_mol": 89.3}
{"bond": "C-H", "radicals_formed": "Cc1[c]cc(C(C)N)cc1 + [H] (hydrogen atom)", "bond_dissociation_enthalpy_kcal_per_mol": 112.2}
{"bond": "C-H", "radicals_formed": "Cc1c[c]c(C(C)N)cc1 + [H] (hydrogen atom)", "bond_dissociation_enthalpy_kcal_per_mol": 112.3}
{"bond": "C-H", "radicals_formed": "C[C](N)c1ccc(C)cc1 + [H] (hydrogen atom)", "bond_dissociation_enthalpy_kcal_per_mol": 81.1}
{"bond": "C-H", "radicals_formed": "[CH2]C(N)c1ccc(C)cc1 + [H] (hydrogen atom)", "bond_dissociation_enthalpy_kcal_per_mol": 102.2}
{"bond": "N-H", "radicals_formed": "Cc1ccc(C(C)[NH])cc1 + [H] (hydrogen atom)", "bond_dissociation_enthalpy_kcal_per_mol": 100.9}

## CC(=O)OCP

{"bond": "C-C", "radicals_formed": "[CH3] (methyl radical) + O=[C]OCP", "bond_dissociation_enthalpy_kcal_per_mol": 94.5}
{"bond": "C-O", "radicals_formed": "C[C]=O (acetyl radical) + [O]CP", "bond_dissociation_enthalpy_kcal_per_mol": 92.8}
{"bond": "C-O", "radicals_formed": "CC([O])=O + [CH2]P", "bond_dissociation_enthalpy_kcal_per_mol": 82.6}
{"bond": "C-P", "radicals_formed": "[CH2]OC(C)=O + [PH2]", "bond_dissociation_enthalpy_kcal_per_mol": 68.4}
{"bond": "C-H", "radicals_formed": "[CH2]C(=O)OCP + [H] (hydrogen atom)", "bond_dissociation_enthalpy_kcal_per_mol": 98.4}
{"bond": "C-H", "radicals_formed": "CC(=O)O[CH]P + [H] (hydrogen atom)", "bond_dissociation_enthalpy_kcal_per_mol": 95.1}
{"bond": "P-H", "radicals_formed": "CC(=O)OC[PH] + [H] (hydrogen atom)", "bond_dissociation_enthalpy_kcal_per_mol": 82.4}